## Conformers, computed (isolated molecules, atoms numbered as in the SMILES, hydrogens last, machine-learned potential, ±0.1 kcal/mol)

### O=C(Oc1cnsn1)N1CC[C@H]2CCCC[C@@H]2C1

conformer,shape,ΔE (kcal/mol)
1,O1-C2-O3-C4 0°; C2-O3-C4-C5 39°; O1-C2-N9-C10 9°; C11 on C12 equatorial; C18 on C17 equatorial,0.00
2,O1-C2-O3-C4 2°; C2-O3-C4-C5 41°; O1-C2-N9-C10 8°; C11 on C12 equatorial; C18 on C17 equatorial,0.02
3,O1-C2-O3-C4 0°; C2-O3-C4-C5 -35°; O1-C2-N9-C10 3°; C11 on C12 equatorial; C18 on C17 equatorial,0.15
4,O1-C2-O3-C4 0°; C2-O3-C4-C5 33°; O1-C2-N9-C10 179°; C11 on C12 equatorial; C18 on C17 equatorial,0.18

### O=C(Oc1coc2nccnc12)c1nc[nH]n1

conformer,shape,ΔE (kcal/mol)
1,O1-C2-O3-C4 1°; C2-O3-C4-C5 -1°; O1-C2-C13-N14 -1°,0.00
2,O1-C2-O3-C4 0°; C2-O3-C4-C5 0°; O1-C2-C13-N14 -180°,0.18
3,O1-C2-O3-C4 6°; C2-O3-C4-C5 -118°; O1-C2-C13-N14 -180°,1.30
4,O1-C2-O3-C4 158°; C2-O3-C4-C5 142°; O1-C2-C13-N14 151°,5.14
5,O1-C2-O3-C4 160°; C2-O3-C4-C5 -67°; O1-C2-C13-N14 -36°,7.20

### O=C(Oc1cocc1O)[C@H]1CCCN[C@](Cl)(CO)C1

conformer,shape,ΔE (kcal/mol)
1,O1-C2-O3-C4 7°; C2-O3-C4-C5 141°; C7-C8-O9-H22 -144°; O1-C2-C10-C11 -110°; N14-C15-C17-O18 52°; hydrogen bond O9-H···O1 1.87 Å; hydrogen bond N14-H···O18 2.24 Å,0.00
2,O1-C2-O3-C4 -3°; C2-O3-C4-C5 -142°; C7-C8-O9-H22 142°; O1-C2-C10-C11 -91°; N14-C15-C17-O18 -61°; hydrogen bond O9-H···O1 1.88 Å,1.47
3,O1-C2-O3-C4 -1°; C2-O3-C4-C5 0°; C7-C8-O9-H22 178°; O1-C2-C10-C11 117°; N14-C15-C17-O18 52°,2.37
4,O1-C2-O3-C4 -1°; C2-O3-C4-C5 -142°; C7-C8-O9-H22 142°; O1-C2-C10-C11 -108°; N14-C15-C17-O18 48°; hydrogen bond O9-H···O1 1.89 Å; hydrogen bond N14-H···O18 2.14 Å,3.44
5,O1-C2-O3-C4 6°; C2-O3-C4-C5 142°; C7-C8-O9-H22 -145°; O1-C2-C10-C11 -99°; N14-C15-C17-O18 -61°; hydrogen bond O9-H···O1 1.86 Å,3.86

### O=C(Oc1cocn1)c1ccnc(CCO)n1

conformer,shape,ΔE (kcal/mol)
1,O1-C2-O3-C4 0°; C2-O3-C4-C5 0°; O1-C2-C9-C10 176°; N12-C13-C14-C15 161°; C13-C14-C15-O16 69°; hydrogen bond O16-H···N17 2.13 Å,0.00
2,O1-C2-O3-C4 0°; C2-O3-C4-C5 -1°; O1-C2-C9-C10 -4°; N12-C13-C14-C15 -26°; C13-C14-C15-O16 69°; hydrogen bond O16-H···N12 2.09 Å,0.44
3,O1-C2-O3-C4 0°; C2-O3-C4-C5 0°; O1-C2-C9-C10 176°; N12-C13-C14-C15 -22°; C13-C14-C15-O16 69°; hydrogen bond O16-H···N12 2.10 Å,0.80
4,O1-C2-O3-C4 0°; C2-O3-C4-C5 -2°; O1-C2-C9-C10 -3°; N12-C13-C14-C15 79°; C13-C14-C15-O16 54°,2.30
5,O1-C2-O3-C4 0°; C2-O3-C4-C5 0°; O1-C2-C9-C10 -2°; N12-C13-C14-C15 -132°; C13-C14-C15-O16 63°,2.44